Geometry and vibrations (computed, gas phase, Å, at the energy minimum)

**COC(=O)[C@@H]([C@@H](C)[C@H]1CCCN1)C(F)(F)F, C10H16F3NO2**

32
COC(=O)[C@@H]([C@@H](C)[C@H]1CCCN1)C(F)(F)F
H -1.86 0.40 -2.32
H 1.71 -0.87 0.87
H -0.78 -2.35 -1.91
N 0.72 0.44 -1.36
C 0.35 1.32 1.16
H 0.35 3.89 1.65
H 0.93 -0.06 -3.42
H 1.32 -1.59 -1.37
C -0.20 -0.09 1.33
C -0.16 3.54 0.76
F 0.86 -0.64 3.38
F -1.13 -1.39 3.07
H -1.37 -0.75 -3.57
C 0.68 -1.11 0.60
H -1.22 -0.10 0.95
O 1.51 1.61 1.29
O -0.62 2.20 0.93
H 0.52 3.60 -0.09
H -0.64 -2.83 0.82
H 0.67 -2.78 2.00
H -1.05 4.14 0.57
F -0.82 0.70 3.47
H 1.01 -3.21 0.32
H -1.60 -1.30 -0.77
C 0.25 0.47 -2.74
C -0.31 -0.36 2.82
C 0.55 -0.94 -0.92
C -1.07 -0.29 -2.63
C 0.41 -2.56 0.96
H 1.68 0.75 -1.26
H 0.13 1.49 -3.09
C -0.81 -1.33 -1.52

Frequencies (harmonic, cm-1): 30, 33, 73, 81, 104, 123, 148, 166, 173, 183, 225, 236, 269, 270, 294, 322, 332, 367, 447, 463, 539, 556, 575, 589, 626, 679, 739, 779, 792, 854, 887, 893, 934, 937, 944, 946, 989, 1025, 1046, 1065, 1072, 1118, 1119, 1141, 1159, 1184, 1189, 1202, 1213, 1224, 1236, 1242, 1261, 1289, 1304, 1319, 1330, 1340, 1346, 1375, 1386, 1403, 1411, 1425, 1454, 1478, 1494, 1496, 1506, 1507, 1514, 1518, 1528, 1795, 2942, 2964, 3046, 3058, 3063, 3065, 3075, 3096, 3105, 3109, 3116, 3129, 3146, 3146, 3180, 3529
Zero-point energy: 694 kJ/mol
Entropy at 298.15 K (vibrations below 60 cm^-1 counted as 60): 532.1 J/(mol K)
Rotational constants (GHz): 0.701, 0.451, 0.332

**COC(=O)[C@@H]([C@@H](O)CO)N(C(=O)c1nn[nH]n1)c1cnon1, C9H11N7O6**

33
COC(=O)[C@@H]([C@@H](O)CO)N(C(=O)c1nn[nH]n1)c1cnon1
O -0.40 0.60 2.51
N -1.86 -1.78 1.00
H -0.79 -2.34 -0.87
C 0.41 0.16 1.75
C 0.78 -1.39 -0.27
N 0.96 3.21 -2.19
H 2.80 -0.65 -0.23
C -3.51 -0.29 0.88
H 1.30 -0.63 4.09
O -2.76 0.97 -1.53
H 1.35 -0.72 -2.63
N 0.56 2.62 -3.30
C 0.21 -0.03 0.26
H 1.85 1.02 3.75
N -4.00 -1.30 1.52
N -1.19 0.20 -0.07
C -0.57 1.77 -1.84
C -2.15 -0.58 0.56
O 1.99 -0.29 -2.05
N -0.39 1.72 -3.15
H 0.88 -2.09 0.55
N 0.24 2.67 -1.23
O -3.00 -2.23 1.61
C 2.13 -1.14 -0.92
H 0.97 2.84 -4.19
H 2.56 -2.11 -1.21
O 1.65 -0.21 2.09
C -1.61 0.95 -1.15
H -4.09 0.59 0.67
C 1.96 -0.03 3.48
H 0.78 0.76 -0.22
O -0.04 -1.92 -1.29
H 2.99 -0.35 3.59

Frequencies (harmonic, cm-1): 30, 38, 46, 49, 54, 64, 86, 91, 108, 129, 143, 152, 168, 202, 225, 238, 262, 287, 313, 327, 348, 379, 387, 451, 471, 490, 497, 562, 603, 620, 626, 686, 698, 715, 735, 741, 778, 809, 856, 880, 891, 914, 933, 943, 971, 1007, 1031, 1040, 1054, 1065, 1079, 1087, 1136, 1140, 1169, 1187, 1197, 1203, 1217, 1233, 1246, 1257, 1272, 1299, 1314, 1347, 1372, 1394, 1416, 1434, 1442, 1466, 1480, 1486, 1497, 1499, 1508, 1512, 1546, 1621, 1757, 1812, 3047, 3071, 3081, 3130, 3132, 3158, 3187, 3304, 3653, 3797, 3802
Zero-point energy: 629 kJ/mol
Entropy at 298.15 K (vibrations below 60 cm^-1 counted as 60): 622.8 J/(mol K)
Rotational constants (GHz): 0.377, 0.263, 0.208